Calculated enthalpies of isomers (gas phase, 298.15 K, ±0.2 kcal/mol):

**C7H9ClF2O**

| isomer | relative enthalpy (kcal/mol) |
| --- | --- |
| C=CO[C@@H](/C=C\CCl)C(F)F | 0.9 |
| C=CO[C@@H](/C=C/CCl)C(F)F | 0.0 |

**C8H10F3NO3**

| isomer | relative enthalpy (kcal/mol) |
| --- | --- |
| C=C[C@@H](N/C=C/OC(F)(F)F)C(=O)OC | 1.5 |
| C=C[C@@H](N/C=C\OC(F)(F)F)C(=O)OC | 0.0 |